## Isomers (computed, isolated molecules, 298.15 K)

### C8H12OSSi (±0.5 kcal/mol)

isomer: enthalpy above the lowest of these (kcal/mol)
S[SiH2]OCCc1ccccc1: 0.0
Cc1ccc([SiH2]OCS)cc1: 20.6
C=C(C)CO[SiH2]c1cccs1: 34.4
SCO[SiH2]Cc1ccccc1: 19.7
CSCO[SiH2]c1ccccc1: 22.6

### C18H21N3O3 (±1 kcal/mol)

CC(C)CC(=O)c1ccccc1CC(=O)c1nccc(N(C)O)n1: 36.7
CO[C@@H]1CC[C@@H]2OCC[C@@H]2[C@@H]1NC(=O)c1ccc2cncnc2c1: 0.0
Cc1cccc(N(C)C)c1N(C)CC(=O)c1ccc([N+](=O)[O-])cc1: 85.0

### C12H22N5O2P (±0.3 kcal/mol)

CN(C)C[P@@](C)N1CCCC[C@@H]1OC(=O)c1cnn[nH]1: 0.0
CN(C)C[P@@](C)N1CCCC[C@H]1OC(=O)c1cnn[nH]1: 4.5

### C13H16O2 (±0.2 kcal/mol)

C=C(CO)CO/C=C/c1ccc(C)cc1: 0.1
C=C(CO)CO/C=C\c1ccc(C)cc1: 0.0

### C6H8N2O3 (±0.2 kcal/mol)

NC[C@@H]1C(=O)NC(=O)[C@@H]1C=O: 1.5
NC[C@@H]1C(=O)NC(=O)[C@H]1C=O: 0.0

### C6H13NOSi (±0.19 kcal/mol)

CN(/C=C\[C@@H]1CO1)C[SiH3]: 3.5
CN(/C=C/[C@@H]1CO1)C[SiH3]: 0.0

### C11H16N2O2 (±0.7 kcal/mol)

CC(C)N[C@@H](C(=O)O)c1ccc(N)cc1: 0.0
CN[C@@]1(C(=O)OC)Cc2cc(C)[nH]c2C1: 24.0
CO[C@@]12CC[C@]1(Oc1cc[nH]c1)CNC2: 66.5
CC(C)(C)CNc1cccc([N+](=O)[O-])c1: 71.3
C[C@@H](c1nccnc1C(=O)O)C(C)(C)C: 3.4

### C12H10F2N4O (±0.8 kcal/mol)

O=C(Cc1cnnnc1)Nc1ccc(C(F)F)cc1: 0.0
COc1cnc(C#N)c2cc(CF)c(F)c(NN)c12: 10.0